Calculated vibrations (gas phase, harmonic):

C#CO[C@H](CC1CC1)[C@H](c1cn[nH]n1)[C@H](CO)OC, C13H19N3O3:

Vibrational wavenumbers, cm⁻¹: 35, 40, 48, 52, 57, 70, 85, 92, 123, 151, 160, 165, 194, 203, 229, 261, 288, 297, 331, 343, 405, 413, 430, 460, 494, 518, 527, 572, 582, 600, 630, 642, 718, 729, 772, 793, 802, 845, 867, 870, 884, 899, 955, 994, 997, 1021, 1035, 1042, 1054, 1069, 1084, 1098, 1114, 1128, 1136, 1151, 1158, 1167, 1181, 1184, 1204, 1210, 1223, 1228, 1239, 1245, 1276, 1288, 1311, 1338, 1346, 1367, 1371, 1388, 1408, 1412, 1439, 1441, 1447, 1475, 1482, 1487, 1495, 1503, 1515, 1520, 1520, 1568, 2218, 2998, 3004, 3032, 3035, 3072, 3074, 3077, 3089, 3106, 3141, 3142, 3148, 3155, 3229, 3243, 3282, 3477, 3682, 3746
Zero-point energy: 831 kJ/mol
Entropy at 298.15 K (vibrations below 60 cm^-1 counted as 60): 608.3 J/(mol K)
Rotational constants (GHz): 0.455, 0.303, 0.240

C#CO[C@H](Cc1nn[nH]n1)C(F)(F)/C=C(\C)C(C)=O, C11H12F2N4O2:

Vibrational wavenumbers, cm⁻¹: 24, 28, 32, 35, 46, 57, 70, 111, 142, 158, 163, 185, 188, 220, 240, 277, 300, 329, 351, 364, 393, 406, 431, 446, 510, 534, 561, 591, 599, 603, 623, 635, 676, 730, 741, 784, 789, 850, 854, 878, 944, 1022, 1028, 1035, 1041, 1065, 1071, 1077, 1094, 1139, 1142, 1154, 1190, 1214, 1218, 1252, 1266, 1298, 1316, 1371, 1377, 1388, 1404, 1406, 1432, 1475, 1482, 1484, 1489, 1491, 1495, 1562, 1710, 1741, 2226, 3049, 3057, 3080, 3101, 3122, 3123, 3145, 3166, 3176, 3212, 3474, 3660
Zero-point energy: 601 kJ/mol
Entropy at 298.15 K (vibrations below 60 cm^-1 counted as 60): 601.5 J/(mol K)
Rotational constants (GHz): 0.708, 0.213, 0.195